Conformers of CSCC(=O)/C=C\CBr (computed, isolated molecules, atoms numbered as in the SMILES, hydrogens last, ±0.1 kcal/mol)

conformer: shape | energy above the lowest (kcal/mol)
1: C1-S2-C3-C4 -65°; S2-C3-C4-O5 101°; C3-C4-C6-C7 -163°; C6-C7-C8-Br9 124° | 0.00
2: C1-S2-C3-C4 -62°; S2-C3-C4-O5 107°; C3-C4-C6-C7 171°; C6-C7-C8-Br9 -116° | 0.07
3: C1-S2-C3-C4 -62°; S2-C3-C4-O5 107°; C3-C4-C6-C7 175°; C6-C7-C8-Br9 -112° | 0.07
4: C1-S2-C3-C4 66°; S2-C3-C4-O5 -2°; C3-C4-C6-C7 162°; C6-C7-C8-Br9 -121° | 2.42
5: C1-S2-C3-C4 -81°; S2-C3-C4-O5 -96°; C3-C4-C6-C7 -151°; C6-C7-C8-Br9 125° | 2.61